## Proton affinities, calculated (isolated molecules, 298.15 K, from a machine-learned potential, ±2 kJ/mol)

### CC(=O)ON1CC(C=O)CC1=O

{"ion_formed": "CC(=O)ON1CC(C=O)CC1=[OH+]", "atom": "O", "proton_affinity_kj_per_mol": 878.6}

### CC(=O)ON1CC(CN)CC1=O

{"ion_formed": "CC(=O)ON1CC(C[NH3+])CC1=O", "atom": "N", "proton_affinity_kj_per_mol": 955.3}
{"ion_formed": "CC(=O)ON1CC(CN)CC1=[OH+]", "atom": "O", "proton_affinity_kj_per_mol": 913.6}

### CC(=O)ON1CC(CO)CC1=O

{"ion_formed": "CC(=O)ON1CC(CO)CC1=[OH+]", "atom": "O", "proton_affinity_kj_per_mol": 910.9}
{"ion_formed": "CC(=O)[OH+]N1CC(CO)CC1=O", "atom": "O", "proton_affinity_kj_per_mol": 766.1}

### CC(=O)ON1CC(Cc2ccccc2)CC1=O

{"ion_formed": "CC(=O)ON1CC(Cc2ccccc2)CC1=[OH+]", "atom": "O", "proton_affinity_kj_per_mol": 899.6}
{"ion_formed": "CC(=O)[OH+]N1CC(Cc2ccccc2)CC1=O", "atom": "O", "proton_affinity_kj_per_mol": 775.0}